Deprotonation enthalpies of O=C(NC12CCCNC1CCC2)c1nccc2c1CCCCC2 (computed, gas phase, 298.15 K, ±3 kJ/mol)

ion formed,atom,deprotonation enthalpy (kJ/mol)
O=C([N-]C12CCCNC1CCC2)c1nccc2c1CCCCC2,N,1480
O=C(NC12CCC[N-]C1CCC2)c1nccc2c1CCCCC2,N,1586